Calculated tautomeric equilibria (isolated molecules, 298.15 K, ±1 kJ/mol)

tautomer A: tautomer B; ΔH (A to B) (kJ/mol); ΔG (A to B) (kJ/mol)
CC(O)=CCl: C=C(O)CCl; 19; 18
CC(=O)CCl: C=C(O)CCl; 44; 47